Relaxed molecules, computed positions (bohr). Atoms in the order of the SMILES, hydrogens last

atom x y z
N1 5.326 0.545 -0.519
C2 3.157 2.128 -0.910
N3 0.689 0.905 -0.625
C4 -0.238 0.258 1.617
S5 1.161 0.721 4.386
N6 -2.600 -0.918 1.602
C7 -4.058 -1.503 -0.439
O8 -3.557 -1.093 -2.635
O9 -6.197 -2.637 0.323
H10 5.294 -0.974 -1.675
H11 5.353 -0.074 1.290
H12 3.235 3.682 0.433
H13 3.193 2.884 -2.821
H14 -0.366 0.473 -2.160
H15 -3.249 -1.389 3.329
H16 -7.143 -3.005 -1.191

Bonds of each atom but hydrogen, with their lengths:
N1: C2 2.714, H10 1.909, H11 1.912
C2: N1 2.714, N3 2.769, H12 2.055, H13 2.055
N3: C2 2.769, C4 2.511, H14 1.912
C4: N3 2.511, S5 3.137, N6 2.639
S5: C4 3.137
N6: C4 2.639, C7 2.576, H15 1.904
C7: N6 2.576, O8 2.289, O9 2.538
O8: C7 2.289
O9: C7 2.538, H16 1.823

Double bonds: C4=S5, C7=O8

SMILES: NCNC(=S)NC(=O)O


atom x y z
C1 -3.633 0.385 -7.362
C2 -1.788 -1.305 -7.133
C3 -0.168 -1.575 -4.807
N4 -1.172 -0.210 -2.685
C5 0.420 0.419 -0.677
C6 -0.289 0.665 1.734
C7 1.425 1.554 3.770
C8 1.633 0.002 6.247
C9 1.884 2.513 7.705
C10 0.629 3.835 5.429
C11 0.223 -4.374 -4.211
F12 1.836 -4.693 -2.300
F13 -1.948 -5.495 -3.565
F14 1.163 -5.623 -6.203
H15 -4.072 1.688 -5.856
H16 -4.718 0.506 -9.086
H17 -1.354 -2.577 -8.674
H18 1.723 -0.846 -5.207
H19 -2.899 -0.816 -2.154
H20 2.347 0.826 -1.240
H21 -2.222 0.224 2.267
H22 3.314 1.888 3.009
H23 3.147 -1.384 6.387
H24 -0.164 -0.917 6.661
H25 3.856 3.071 7.895
H26 0.965 2.663 9.538
H27 1.288 5.703 4.877
H28 -1.420 3.877 5.640

Bonds of each atom but hydrogen, with their lengths:
C1: C2 2.512, H15 2.039, H16 2.041
C2: C1 2.512, C3 2.847, H17 2.045
C3: C2 2.847, N4 2.716, C11 2.888, H18 2.066
N4: C3 2.716, C5 2.639, H19 1.906
C5: N4 2.639, C6 2.525, H20 2.048
C6: C5 2.525, C7 2.806, H21 2.053
C7: C6 2.806, C8 2.930, C10 2.931, H22 2.064
C8: C7 2.930, C9 2.914, H23 2.057, H24 2.060
C9: C8 2.914, C10 2.916, H25 2.058, H26 2.056
C10: C7 2.931, C9 2.916, H27 2.056, H28 2.060
C11: C3 2.888, F12 2.521, F13 2.527, F14 2.532
F12: C11 2.521
F13: C11 2.527
F14: C11 2.532

Double bonds: C1=C2, C5=C6

SMILES: C=C[C@@H](N/C=C/C1CCC1)C(F)(F)F


atom x y z
C1 -2.356 -0.460 -5.643
C2 -1.176 -1.699 -4.141
C3 0.146 -3.194 -2.239
C4 -1.566 -3.771 0.033
N5 -2.451 -1.552 1.360
C6 -4.738 -0.519 0.809
O7 -5.533 1.449 1.685
C8 -0.805 -0.281 3.150
C9 1.193 1.344 1.932
C10 0.547 3.178 0.159
C11 2.456 4.622 -0.915
N12 4.907 4.372 -0.350
C13 5.502 2.620 1.360
C14 3.734 1.074 2.540
H15 -3.367 0.639 -6.985
H16 0.761 -4.982 -3.061
H17 1.835 -2.190 -1.622
H18 -0.546 -4.970 1.365
H19 -3.213 -4.819 -0.621
H20 -5.831 -1.681 -0.520
H21 0.088 -1.709 4.340
H22 -2.020 0.891 4.325
H23 -1.403 3.469 -0.372
H24 1.999 6.055 -2.301
H25 7.491 2.437 1.806
H26 4.343 -0.319 3.907

Bonds of each atom but hydrogen, with their lengths:
C1: C2 2.277, H15 2.008
C2: C1 2.277, C3 2.757
C3: C2 2.757, C4 2.903, H16 2.062, H17 2.059
C4: C3 2.903, N5 2.733, H18 2.062, H19 2.059
N5: C4 2.733, C6 2.569, C8 2.744
C6: N5 2.569, O7 2.296, H20 2.076
O7: C6 2.296
C8: N5 2.744, C9 2.849, H21 2.062, H22 2.057
C9: C8 2.849, C10 2.631, C14 2.627
C10: C9 2.631, C11 2.624, H23 2.042
C11: C10 2.624, N12 2.528, H24 2.045
N12: C11 2.528, C13 2.519
C13: N12 2.519, C14 2.628, H25 2.047
C14: C9 2.627, C13 2.628, H26 2.045

Double bond: C6=O7
Triple bond: C1#C2
Aromatic bonds: C9:C10, C9:C14, C10:C11, C11:N12, N12:C13, C13:C14

SMILES: C#CCCN(C=O)Cc1ccncc1


atom x y z
C1 4.336 2.039 0.647
C2 4.161 -0.084 -1.266
C3 3.633 0.844 -3.928
O4 4.238 2.806 -4.865
O5 2.302 -0.939 -5.208
C6 1.809 -3.070 -3.600
C7 2.108 -2.114 -0.885
C8 -0.302 -1.076 0.226
C9 -0.841 -1.506 2.770
C10 -3.010 -0.539 3.882
C11 -4.636 0.881 2.403
N12 -6.932 1.923 3.558
O13 -7.306 1.464 5.791
O14 -8.326 3.184 2.218
C15 -4.166 1.351 -0.129
C16 -1.991 0.361 -1.210
H17 5.788 3.372 0.068
H18 4.810 1.304 2.510
H19 2.554 3.056 0.786
H20 5.983 -1.057 -1.385
H21 -0.083 -3.742 -4.028
H22 3.179 -4.546 -4.030
H23 2.792 -3.624 0.334
H24 0.450 -2.621 3.897
H25 -3.453 -0.865 5.844
H26 -5.482 2.469 -1.211
H27 -1.615 0.724 -3.186

Bonds of each atom but hydrogen, with their lengths:
C1: C2 2.863, H17 2.054, H18 2.058, H19 2.056
C2: C1 2.863, C3 2.868, C7 2.912, H20 2.069
C3: C2 2.868, O4 2.257, O5 2.567
O4: C3 2.257
O5: C3 2.567, C6 2.715
C6: O5 2.715, C7 2.894, H21 2.053, H22 2.059
C7: C2 2.912, C6 2.894, C8 2.850, H23 2.058
C8: C7 2.850, C9 2.636, C16 2.642
C9: C8 2.636, C10 2.622, H24 2.045
C10: C9 2.622, C11 2.617, H25 2.038
C11: C10 2.617, N12 2.773, C15 2.618
N12: C11 2.773, O13 2.310, O14 2.308
O13: N12 2.310
O14: N12 2.308
C15: C11 2.618, C16 2.623, H26 2.038
C16: C8 2.642, C15 2.623, H27 2.044

Double bonds: C3=O4, N12=O13
Aromatic bonds: C8:C9, C8:C16, C9:C10, C10:C11, C11:C15, C15:C16

SMILES: C[C@@H]1C(=O)OC[C@@H]1c1ccc([N+](=O)[O-])cc1


atom x y z
C1 2.505 3.665 -5.096
S2 3.126 4.505 -1.868
O3 2.180 7.134 -1.541
C4 0.676 2.495 -0.395
N5 0.143 3.479 2.086
C6 1.471 -0.255 -0.312
Si7 -0.943 -2.407 1.220
C8 -0.266 -5.686 0.093
C9 -4.169 -1.422 0.195
C10 -0.682 -2.317 4.734
H11 2.947 1.681 -5.404
H12 0.528 4.066 -5.506
H13 3.717 4.839 -6.265
H14 -0.995 2.774 -1.578
H15 -0.116 5.376 1.974
H16 1.627 3.173 3.259
H17 1.799 -0.952 -2.229
H18 3.274 -0.423 0.688
H19 1.653 -6.267 0.580
H20 -0.471 -5.837 -1.953
H21 -1.562 -7.040 0.954
H22 -4.608 0.467 0.887
H23 -4.344 -1.416 -1.861
H24 -5.594 -2.718 0.936
H25 -1.161 -0.450 5.457
H26 1.227 -2.786 5.357
H27 -1.967 -3.688 5.586

Bonds of each atom but hydrogen, with their lengths:
C1: S2 3.393, H11 2.056, H12 2.059, H13 2.053
S2: C1 3.393, O3 2.813, C4 3.495
O3: S2 2.813
C4: S2 3.495, N5 2.722, C6 2.864, H14 2.066
N5: C4 2.722, H15 1.918, H16 1.916
C6: C4 2.864, Si7 3.578, H17 2.066, H18 2.069
Si7: C6 3.578, C8 3.533, C9 3.525, C10 3.525
C8: Si7 3.533, H19 2.063, H20 2.062, H21 2.063
C9: Si7 3.525, H22 2.059, H23 2.063, H24 2.064
C10: Si7 3.525, H25 2.059, H26 2.062, H27 2.063

Double bond: S2=O3

SMILES: C[S@@](=O)[C@H](N)C[Si](C)(C)C


atom x y z
C1 -8.258 -3.548 2.637
C2 -6.017 -3.782 2.312
C3 -3.298 -4.007 1.913
N4 -2.192 -1.528 1.522
C5 0.344 -1.289 1.235
O6 1.723 -3.139 1.210
C7 1.333 1.379 0.977
C8 3.210 1.626 -1.198
C9 1.921 1.114 -3.721
C10 4.428 4.230 -1.170
H11 -10.234 -3.366 2.927
H12 -2.915 -5.208 0.283
H13 -2.409 -4.913 3.537
H14 -3.314 -0.002 1.567
H15 2.265 1.842 2.760
H16 -0.223 2.717 0.724
H17 4.665 0.192 -0.905
H18 1.106 -0.777 -3.777
H19 0.411 2.482 -4.056
H20 3.266 1.267 -5.274
H21 3.005 5.703 -1.420
H22 5.402 4.584 0.610
H23 5.798 4.418 -2.696

Bonds of each atom but hydrogen, with their lengths:
C1: C2 2.277, H11 2.005
C2: C1 2.277, C3 2.757
C3: C2 2.757, N4 2.743, H12 2.061, H13 2.061
N4: C3 2.743, C5 2.563, H14 1.895
C5: N4 2.563, O6 2.308, C7 2.857
O6: C5 2.308
C7: C5 2.857, C8 2.884, H15 2.064, H16 2.068
C8: C7 2.884, C9 2.879, C10 2.875, H17 2.064
C9: C8 2.879, H18 2.060, H19 2.065, H20 2.060
C10: C8 2.875, H21 2.063, H22 2.060, H23 2.059

Double bond: C5=O6
Triple bond: C1#C2

SMILES: C#CCNC(=O)CC(C)C


atom x y z
C1 4.405 -1.839 1.973
C2 1.564 -2.005 1.921
O3 0.716 -0.468 -0.159
C4 -1.745 -0.354 -0.621
S5 -3.961 -1.803 0.960
C6 -2.268 1.424 -2.773
C7 -3.525 3.818 -1.808
O8 -2.841 5.903 -2.403
H9 5.127 -2.964 3.534
H10 5.018 0.107 2.230
H11 5.210 -2.558 0.223
H12 0.695 -1.291 3.644
H13 0.887 -3.927 1.622
H14 -3.601 0.517 -4.055
H15 -0.543 1.924 -3.768
H16 -5.134 3.510 -0.521

Bonds of each atom but hydrogen, with their lengths:
C1: C2 2.846, H9 2.055, H10 2.056, H11 2.056
C2: C1 2.846, O3 2.722, H12 2.058, H13 2.060
O3: C2 2.722, C4 2.507
C4: O3 2.507, S5 3.084, C6 2.840
S5: C4 3.084
C6: C4 2.840, C7 2.871, H14 2.060, H15 2.053
C7: C6 2.871, O8 2.274, H16 2.083
O8: C7 2.274

Double bonds: C4=S5, C7=O8

SMILES: CCOC(=S)CC=O


atom x y z
O1 -1.401 -2.968 0.733
C2 -1.783 -0.810 0.127
O3 -4.045 0.092 -0.626
N4 -0.035 1.090 0.164
C5 2.555 0.501 0.464
Cl6 4.110 -0.221 -2.486
H7 -5.188 -1.321 -0.560
H8 -0.517 2.710 -0.703
H9 2.731 -1.167 1.635
H10 3.570 2.091 1.255

Bonds of each atom but hydrogen, with their lengths:
O1: C2 2.274
C2: O1 2.274, O3 2.549, N4 2.582
O3: C2 2.549, H7 1.819
N4: C2 2.582, C5 2.673, H8 1.900
C5: N4 2.673, Cl6 3.412, H9 2.046, H10 2.045
Cl6: C5 3.412

Double bond: O1=C2

SMILES: O=C(O)NCCl